Conformers (computed, isolated molecules, atoms numbered as in the SMILES, hydrogens last, from a machine-learned potential, ±0.004 eV):

CP(C)[C@@H]1CC[C@@H](C#CC2CCCC2)SC1

conformer: shape | ΔE (eV)
- 1: C1-P2-C4-C5 -71°; P2 on C4 equatorial; C8 on C7 equatorial | 0.000
- 2: C1-P2-C4-C5 178°; P2 on C4 equatorial; C8 on C7 equatorial | 0.036
- 3: C1-P2-C4-C5 42°; P2 on C4 equatorial; C8 on C7 equatorial | 0.048
- 4: C1-P2-C4-C5 -76° | 0.211
- 5: C1-P2-C4-C5 -160° | 0.242

CP(C)[C@@H]1CC[C@@H](C(=O)Nc2ccccc2OC(F)(F)F)C1

- 1: C1-P2-C4-C5 -73°; C6-C7-C8-O9 31°; C7-C8-N10-C11 -173°; C8-N10-C11-C12 -11°; C15-C16-O17-C18 79° | 0.000
- 2: C1-P2-C4-C5 -72°; C6-C7-C8-O9 72°; C7-C8-N10-C11 178°; C8-N10-C11-C12 4°; C15-C16-O17-C18 -78° | 0.004
- 3: C1-P2-C4-C5 -72°; C6-C7-C8-O9 91°; C7-C8-N10-C11 176°; C8-N10-C11-C12 0°; C15-C16-O17-C18 78° | 0.008
- 4: C1-P2-C4-C5 -167°; C6-C7-C8-O9 39°; C7-C8-N10-C11 -175°; C8-N10-C11-C12 -11°; C15-C16-O17-C18 80° | 0.009
- 5: C1-P2-C4-C5 179°; C6-C7-C8-O9 34°; C7-C8-N10-C11 -173°; C8-N10-C11-C12 -7°; C15-C16-O17-C18 79° | 0.065

CP(C)[C@@H]1CC[C@H](C(=O)Nc2ccccc2OC(F)(F)F)C1

- 1: C1-P2-C4-C5 -172°; C6-C7-C8-O9 -13°; C7-C8-N10-C11 171°; C8-N10-C11-C12 15°; C15-C16-O17-C18 -81° | 0.000
- 2: C1-P2-C4-C5 -73°; C6-C7-C8-O9 -65°; C7-C8-N10-C11 -179°; C8-N10-C11-C12 0°; C15-C16-O17-C18 -78° | 0.010
- 3: C1-P2-C4-C5 -173°; C6-C7-C8-O9 -12°; C7-C8-N10-C11 173°; C8-N10-C11-C12 4°; C15-C16-O17-C18 77° | 0.011
- 4: C1-P2-C4-C5 -173°; C6-C7-C8-O9 123°; C7-C8-N10-C11 175°; C8-N10-C11-C12 9°; C15-C16-O17-C18 -80° | 0.031

CP(C)[C@@H]1CC[C@@H](C(C)(C)C)[C@@H]2CC[C@@H]3CCC[C@H]3N[C@@H]21

- 1: C1-P2-C4-C5 -70°; C6-C7-C8-C9 -45°; P2 on C4 equatorial; C8 on C7 equatorial; C13 on C12 equatorial; N20 on C21 axial | 0.000
- 2: C1-P2-C4-C5 25°; C6-C7-C8-C9 -46°; P2 on C4 equatorial; C8 on C7 equatorial; C13 on C12 equatorial; N20 on C21 axial | 0.030
- 3: C1-P2-C4-C5 -57°; C6-C7-C8-C9 71° | 0.101
- 4: C1-P2-C4-C5 -55°; C6-C7-C8-C9 -49° | 0.112
- 5: C1-P2-C4-C5 157°; C6-C7-C8-C9 -46°; P2 on C4 equatorial; C8 on C7 equatorial; C13 on C12 equatorial; N20 on C21 axial | 0.147